**Geometry of C=C/C=C(/C)C1CC1, C8H12, calculated (isolated molecules, Å, at the energy minimum)**

20
C=C/C=C(/C)C1CC1 C8H12
C 2.1926 -1.1403 -2.1968
C 1.5166 -0.5582 -1.1971
C 0.2792 -1.1003 -0.6631
C -0.4503 -0.5844 0.3426
C -1.6681 -1.2962 0.8536
C -0.0972 0.6768 1.0560
C 0.1812 1.9577 0.3215
C -1.0946 1.8052 1.0993
H 3.1178 -0.7257 -2.5685
H 1.8310 -2.0491 -2.6605
H 1.9078 0.3442 -0.7471
H -0.0631 -2.0258 -1.1166
H -1.8370 -2.2308 0.3225
H -1.5616 -1.5170 1.9179
H -2.5567 -0.6715 0.7519
H 0.4608 0.5307 1.9741
H 0.9432 2.6145 0.7132
H 0.1066 1.9336 -0.7551
H -1.2038 2.3545 2.0216
H -2.0044 1.6820 0.5306

Rotational constants (GHz): 3.093, 1.421, 1.026